**Bonds broken and formed, computed (gas phase, 298.15 K, bond dissociation enthalpies in kcal/mol, machine-learned potential, ±0.5 kcal/mol)**

C=CCCCCC(C)=O + N → CN + C=CCCCCC=O
Broken: C-C in C=CCCCCC(C)=O 84.5, N-H in N 107.2
Formed: C-N in CN 84.2, C-H in C=CCCCCC=O 89.2
ΔH = 191.7 - 173.4 = 18.3 kcal/mol